Bonds broken and formed (calculated, gas phase, 298.15 K, bond dissociation enthalpies in kJ/mol, from a machine-learned potential, ±2 kJ/mol):

C#CCNC(=O)CC(F)(F)F + C (methane) → CC(=O)CC(F)(F)F + C#CCN (aminomethylacetylene): ΔH 66.8 kJ/mol
  broken: C-N in C#CCNC(=O)CC(F)(F)F 410.3, C-H in C (methane) 438.0
  formed: C-C in CC(=O)CC(F)(F)F 357.4, N-H in C#CCN (aminomethylacetylene) 424.1

C#CCNC(=O)CC1CC1 + [H][H] (hydrogen) → O=CCC1CC1 + C#CCN (aminomethylacetylene): ΔH 45.8 kJ/mol
  broken: C-N in C#CCNC(=O)CC1CC1 406.7, H-H in [H][H] (hydrogen) 435.4
  formed: C-H in O=CCC1CC1 372.2, N-H in C#CCN (aminomethylacetylene) 424.1

C#CCNC(=O)CC=O + ClCl (chlorine) → Cl (hydrogen chloride) + C#CC(Cl)NC(=O)CC=O: ΔH -114.9 kJ/mol
  broken: H-C in C#CCNC(=O)CC=O 343.6, Cl-Cl in ClCl (chlorine) 242.0
  formed: H-Cl in Cl (hydrogen chloride) 431.1, C-Cl in C#CC(Cl)NC(=O)CC=O 269.4